Computed positions (Å) and forces (eV/Å, ±0.009), a distorted molecule. Atoms in the order of the SMILES, hydrogens last

## COc1cc(SC)n[nH]1

Energy above the relaxed shape: 0.414 eV

C1: at (2.009, 2.573, -0.712); force (-2.016, -1.333, -0.500)
O2: at (2.215, 1.245, -0.235); force (2.148, 0.181, 0.290)
C3: at (1.166, 0.495, -0.038); force (-3.615, 1.635, -1.195)
C4: at (-0.187, 0.785, -0.270); force (0.099, -2.280, 0.676)
C5: at (-0.814, -0.507, 0.079); force (-0.677, 3.339, -0.787)
S6: at (-2.529, -0.731, 0.030); force (-0.207, -0.728, -0.014)
C7: at (-2.571, -2.469, 0.580); force (1.362, 0.597, 0.893)
N8: at (0.037, -1.382, 0.482); force (0.291, -1.398, 0.268)
N9: at (1.214, -0.763, 0.359); force (3.253, -1.063, 0.880)
H10: at (2.939, 3.021, -0.811); force (1.714, 0.615, -0.053)
H11: at (1.526, 2.511, -1.703); force (0.060, 0.198, 0.461)
H12: at (1.397, 3.120, -0.010); force (-0.250, 0.187, 0.096)
H13: at (-0.689, 1.656, -0.634); force (0.102, 0.214, -0.043)
H14: at (-2.014, -3.122, -0.108); force (-0.132, 0.367, 0.412)
H15: at (-3.596, -2.731, 0.588); force (-0.979, -0.341, 0.083)
H16: at (-2.146, -2.486, 1.630); force (-0.448, -0.279, -1.343)
H17: at (2.081, -1.225, 0.629); force (-0.704, 0.089, -0.122)